**Bond dissociation enthalpies (computed, gas phase, 298.15 K, machine-learned potential, ±0.5 kcal/mol)**

C=CCOC=CS(C)(=O)=O:

{"bond": "C-O", "radicals_formed": "[CH2]C=C + CS(=O)(=O)C=C[O]", "bond_dissociation_enthalpy_kcal_per_mol": 56.5}
{"bond": "C-S", "radicals_formed": "C=CCOC=C[S](=O)=O + [CH3]", "bond_dissociation_enthalpy_kcal_per_mol": 72.1}
{"bond": "C-H", "radicals_formed": "C=C[CH]OC=CS(C)(=O)=O + [H]", "bond_dissociation_enthalpy_kcal_per_mol": 83.7}
{"bond": "C-S", "radicals_formed": "[CH]=COCC=C + C[S](=O)=O", "bond_dissociation_enthalpy_kcal_per_mol": 84.2}
{"bond": "C-C", "radicals_formed": "[CH]=C + [CH2]OC=CS(C)(=O)=O", "bond_dissociation_enthalpy_kcal_per_mol": 99.7}
{"bond": "C-O", "radicals_formed": "C=CC[O] + [CH]=CS(C)(=O)=O", "bond_dissociation_enthalpy_kcal_per_mol": 103.4}
{"bond": "C-H", "radicals_formed": "[CH2]S(=O)(=O)C=COCC=C + [H]", "bond_dissociation_enthalpy_kcal_per_mol": 103.9}
{"bond": "C-H", "radicals_formed": "C=[C]COC=CS(C)(=O)=O + [H]", "bond_dissociation_enthalpy_kcal_per_mol": 109.3}
{"bond": "C-H", "radicals_formed": "C=CCO[C]=CS(C)(=O)=O + [H]", "bond_dissociation_enthalpy_kcal_per_mol": 109.5}
{"bond": "C-H", "radicals_formed": "[CH]=CCOC=CS(C)(=O)=O + [H]", "bond_dissociation_enthalpy_kcal_per_mol": 111.5}
{"bond": "C-H", "radicals_formed": "C=CCOC=[C]S(C)(=O)=O + [H]", "bond_dissociation_enthalpy_kcal_per_mol": 113.2}

NCOCC(F)(F)F:

{"bond": "C-O", "radicals_formed": "NC[O] + [CH2]C(F)(F)F", "bond_dissociation_enthalpy_kcal_per_mol": 84.9}
{"bond": "C-O", "radicals_formed": "[CH2]N + [O]CC(F)(F)F", "bond_dissociation_enthalpy_kcal_per_mol": 84.9}
{"bond": "C-N", "radicals_formed": "[NH2] + [CH2]OCC(F)(F)F", "bond_dissociation_enthalpy_kcal_per_mol": 89.3}
{"bond": "C-C", "radicals_formed": "[CH2]OCN + F[C](F)F", "bond_dissociation_enthalpy_kcal_per_mol": 94.3}
{"bond": "C-H", "radicals_formed": "N[CH]OCC(F)(F)F + [H]", "bond_dissociation_enthalpy_kcal_per_mol": 95.5}
{"bond": "C-H", "radicals_formed": "NCO[CH]C(F)(F)F + [H]", "bond_dissociation_enthalpy_kcal_per_mol": 95.5}
{"bond": "N-H", "radicals_formed": "[NH]COCC(F)(F)F + [H]", "bond_dissociation_enthalpy_kcal_per_mol": 102.1}
{"bond": "C-F", "radicals_formed": "NCOC[C](F)F + [F]", "bond_dissociation_enthalpy_kcal_per_mol": 127.1}

SC1CS1:

{"bond": "C-S", "radicals_formed": "[SH] + [CH]1CS1", "bond_dissociation_enthalpy_kcal_per_mol": 75.2}
{"bond": "S-H", "radicals_formed": "[S]C1CS1 + [H]", "bond_dissociation_enthalpy_kcal_per_mol": 83.7}
{"bond": "C-H", "radicals_formed": "S[C]1CS1 + [H]", "bond_dissociation_enthalpy_kcal_per_mol": 96.1}
{"bond": "C-H", "radicals_formed": "SC1[CH]S1 + [H]", "bond_dissociation_enthalpy_kcal_per_mol": 99.6}

C=CC(CC(C=C)c1ccco1)B(O)O:

{"bond": "C-C", "radicals_formed": "[CH2]C(C=C)B(O)O + C=C[CH]c1ccco1", "bond_dissociation_enthalpy_kcal_per_mol": 64.9}
{"bond": "C-C", "radicals_formed": "C=C[CH]B(O)O + [CH2]C(C=C)c1ccco1", "bond_dissociation_enthalpy_kcal_per_mol": 73.0}
{"bond": "C-H", "radicals_formed": "C=C[C](CC(C=C)B(O)O)c1ccco1 + [H]", "bond_dissociation_enthalpy_kcal_per_mol": 74.9}
{"bond": "C-H", "radicals_formed": "C=C[C](CC(C=C)c1ccco1)B(O)O + [H]", "bond_dissociation_enthalpy_kcal_per_mol": 81.8}
{"bond": "C-C", "radicals_formed": "C=CC(C[CH]c1ccco1)B(O)O + [CH]=C", "bond_dissociation_enthalpy_kcal_per_mol": 85.8}
{"bond": "C-B", "radicals_formed": "C=C[CH]CC(C=C)c1ccco1 + O[B]O", "bond_dissociation_enthalpy_kcal_per_mol": 89.1}
{"bond": "C-C", "radicals_formed": "[CH]=C + C=CC(C[CH]B(O)O)c1ccco1", "bond_dissociation_enthalpy_kcal_per_mol": 94.2}
{"bond": "C-C", "radicals_formed": "C=C[CH]CC(C=C)B(O)O + [c]1ccco1", "bond_dissociation_enthalpy_kcal_per_mol": 97.2}
{"bond": "C-H", "radicals_formed": "C=CC([CH]C(C=C)c1ccco1)B(O)O + [H]", "bond_dissociation_enthalpy_kcal_per_mol": 98.4}
{"bond": "C-H", "radicals_formed": "C=[C]C(CC(C=C)c1ccco1)B(O)O + [H]", "bond_dissociation_enthalpy_kcal_per_mol": 106.8}
{"bond": "C-H", "radicals_formed": "C=[C]C(CC(C=C)B(O)O)c1ccco1 + [H]", "bond_dissociation_enthalpy_kcal_per_mol": 108.0}
{"bond": "C-H", "radicals_formed": "[CH]=CC(CC(C=C)c1ccco1)B(O)O + [H]", "bond_dissociation_enthalpy_kcal_per_mol": 112.4}
{"bond": "C-H", "radicals_formed": "[CH]=CC(CC(C=C)B(O)O)c1ccco1 + [H]", "bond_dissociation_enthalpy_kcal_per_mol": 112.5}
{"bond": "O-H", "radicals_formed": "C=CC(CC(C=C)c1ccco1)B([O])O + [H]", "bond_dissociation_enthalpy_kcal_per_mol": 115.1}
{"bond": "C-H", "radicals_formed": "C=CC(CC(C=C)c1cc[c]o1)B(O)O + [H]", "bond_dissociation_enthalpy_kcal_per_mol": 119.4}
{"bond": "C-H", "radicals_formed": "C=CC(CC(C=C)c1[c]cco1)B(O)O + [H]", "bond_dissociation_enthalpy_kcal_per_mol": 120.8}
{"bond": "C-H", "radicals_formed": "C=CC(CC(C=C)c1c[c]co1)B(O)O + [H]", "bond_dissociation_enthalpy_kcal_per_mol": 120.9}
{"bond": "B-O", "radicals_formed": "C=CC([B]O)CC(C=C)c1ccco1 + [OH]", "bond_dissociation_enthalpy_kcal_per_mol": 150.4}